Geometry, computed (gas phase, Å, at the energy minimum)

C[C@H]1CC[C@@H](OC(F)(F)F)CC1, C8H13F3O:

25
C8H13F3O
C 2.4014 1.6994 -0.5245
C 1.1748 1.1861 0.2129
C -0.0755 1.2884 -0.6570
C -1.3129 0.7581 0.0591
C -1.1078 -0.6634 0.5533
O -0.9191 -1.5462 -0.5928
C -1.9750 -2.2773 -0.9373
F -1.6654 -2.9931 -2.0057
F -2.3602 -3.1240 0.0300
F -3.0546 -1.5357 -1.2315
C 0.1415 -0.7876 1.4043
C 1.3702 -0.2560 0.6740
H 2.2654 2.7329 -0.8437
H 2.5901 1.0959 -1.4140
H 3.2894 1.6535 0.1062
H 1.0172 1.8067 1.1036
H -0.2391 2.3258 -0.9534
H 0.0843 0.7167 -1.5752
H -2.1885 0.8003 -0.5873
H -1.5252 1.3771 0.9355
H -1.9797 -1.0113 1.1062
H 0.2778 -1.8287 1.6964
H -0.0246 -0.2093 2.3169
H 1.5704 -0.8829 -0.1990
H 2.2451 -0.3256 1.3229

Rotational constants (GHz): 1.883, 0.507, 0.493

C=C(CO/C=C/C(=O)O)C(C)=O, C8H10O4:

22
C8H10O4
C 1.3774 1.9745 -0.6185
C 0.6393 0.9610 -1.0779
C -0.0428 -0.0368 -0.1935
O 0.2398 0.2724 1.1635
C -0.3014 -0.5397 2.0797
C -1.0783 -1.6110 1.8569
C -1.5998 -2.4111 2.9635
O -2.2884 -3.3926 2.8273
O -1.2423 -1.9546 4.1889
C 0.4175 0.7217 -2.5299
C 1.0442 1.6443 -3.5414
O -0.2711 -0.2215 -2.8733
H 1.5185 2.1237 0.4408
H 1.8504 2.6696 -1.2957
H -1.1213 -0.0155 -0.3643
H 0.3046 -1.0454 -0.4274
H -0.0364 -0.2357 3.0812
H -1.3617 -1.9494 0.8743
H -1.6433 -2.5677 4.8162
H 2.1286 1.6464 -3.4387
H 0.6941 2.6657 -3.3975
H 0.7724 1.3020 -4.5343

Rotational constants (GHz): 2.566, 0.332, 0.295